Proton affinities of OCCC=NCO, calculated (gas phase, 298.15 K, from a machine-learned potential, ±0.019 eV):

| ion formed | atom | proton affinity (eV) |
| --- | --- | --- |
| OCCC=[NH+]CO | N | 9.827 |
| OCCC=NC[OH2+] | O | 8.659 |